Computed binding of pairs of molecules (gas phase, best geometry found, against the relaxed molecules far apart, ±0.004 eV):

| pair | interaction energy (eV) | closest contact |
| --- | --- | --- |
| ethylene, C=C with acetaldehyde, CC=O | -0.096 | H···O 2.78 Å |
| N=CC[SiH3] with thiophene, c1ccsc1 | -0.179 | N···H 2.43 Å |
| N/C=C/[SiH3] with dimethyl sulfide, CSC | -0.222 | H···H 2.29 Å |
| CSCC(=O)S with 2-pyridone, O=c1cccc[nH]1 | -0.549 | O···H 1.84 Å |